Computed enthalpies of homolysis (isolated molecules, 298.15 K, ±2 kJ/mol)

**COC(=O)c1ncccc1Br**

bond: radicals formed, enthalpy of homolysis (kJ/mol)
C-H: COC(=O)c1ncc[c]c1Br + [H], 475
C-H: COC(=O)c1nc[c]cc1Br + [H], 474
C-H: COC(=O)c1n[c]ccc1Br + [H], 453
C-H: [CH2]OC(=O)c1ncccc1Br + [H], 416
C-O: C[O] + O=[C]c1ncccc1Br, 411
C-C: CO[C]=O + Brc1[c]nccc1, 405
C-O: [CH3] + [O]C(=O)c1ncccc1Br, 362
C-Br: COC(=O)c1[c]cccn1 + [Br], 330

**COC(=O)c1ncccc1C1CC1**

C-H: COC(=O)c1nc[c]cc1C1CC1 + [H], 473
C-C: COC(=O)c1[c]cccn1 + [CH]1CC1, 470
C-H: COC(=O)c1ncc[c]c1C1CC1 + [H], 467
C-H: COC(=O)c1ncccc1C1[CH]C1 + [H], 456
C-H: COC(=O)c1n[c]ccc1C1CC1 + [H], 451
C-O: C[O] + O=[C]c1ncccc1C1CC1, 415
C-H: [CH2]OC(=O)c1ncccc1C1CC1 + [H], 415
C-H: COC(=O)c1ncccc1[C]1CC1 + [H], 409
C-C: CO[C]=O + [c]1ncccc1C1CC1, 403
C-O: [CH3] + [O]C(=O)c1ncccc1C1CC1, 361